# Deprotonation enthalpies (calculated, isolated molecules, 298.15 K, ±0.02 eV)

## CCc1cc(-c2cccs2)[nH]n1

| ion formed | atom | deprotonation enthalpy (eV) |
| --- | --- | --- |
| CCc1cc(-c2cccs2)[n-]n1 | N | 14.969 |

## CCc1cc(C(=O)O)n[nH]1

| ion formed | atom | deprotonation enthalpy (eV) |
| --- | --- | --- |
| CCc1cc(C(=O)O)n[n-]1 | N | 14.486 |
| CCc1cc(C(=O)[O-])n[nH]1 | O | 15.052 |

## CCc1cc(C(=O)OC)n[nH]1

| ion formed | atom | deprotonation enthalpy (eV) |
| --- | --- | --- |
| CCc1cc(C(=O)OC)n[n-]1 | N | 14.878 |